Enthalpies of isomers (calculated, gas phase, 298.15 K)

**C19H26N2O2 (±4 kJ/mol)**

isomer: enthalpy above the lowest of these (kJ/mol)
COc1c(C#C[C@H]2C[C@@H](C(C)(C)C)[C@@H]2C)cnc(C(C)=O)c1N: 317.1
O=C(N[C@H]1CC[C@H]2CCCC[C@@H]2C1)N[C@@H]1Cc2ccccc2O1: 0.0
O=C(N[C@H]1CCCc2ccccc21)N[C@@H]1OC[C@H]2CCCC[C@H]21: 13.6
C=C[C@]12CCCN[C@@]1([C@H](CO)NC(=O)c1ccccc1)CCC2: 135.8
C[C@H]1CC[C@H](C(=O)Oc2ccccn2)CC[C@@H]1/C=N/C1(C)CC1: 220.3
O=C(N[C@H]1CNC[C@H]2CCCC[C@@H]21)[C@@H]1OCCc2ccccc21: 70.0
C#Cc1ccnc(CCO)c1NC(=O)C1(C(C)(C)C)CCCC1: 236.8
CC(=O)N[C@]1(CCO)CCCc2cc(/C=C/N3CCC3)ccc21: 202.5
c1nc2ccc(NC[C@H]3CCC[C@H]4CCCC[C@@H]4OC3)cc2o1: 162.9
C[C@H]1CCC[C@H]1NC(=O)N[C@H]1CCCc2ccc3c(c21)CCO3: 26.7
C=Cc1ccnc2c1[C@H](C(=O)[C@@]1(C(C)(C)C)CCN[C@H]1C)CO2: 225.1
C=C[C@H]1CCNC[C@H]1OC(=O)[C@@H]1CC[C@H]1N(C)c1ccccc1: 262.3

**C12H16ClF2N3OSi (±1.3 kJ/mol)**

CO/C(=C\[Si](C)(C)C)C(F)(F)c1nc(C#CCl)nn1C: 8.2
CO/C(=C/[Si](C)(C)C)C(F)(F)c1nc(C#CCl)nn1C: 0.0

**C14H13NO (±3 kJ/mol)**

CNC(=O)c1cccc(-c2ccccc2)c1: 32.7
Nc1ccc([C@@H]2[C@H]3[C@H](c4ccco4)[C@@H]23)cc1: 342.9
CC(=O)c1ccnc(Cc2ccccc2)c1: 84.9
NC(=O)c1ccccc1Cc1ccccc1: 18.5
CC(=O)c1ccc(Cc2ccccc2)nc1: 82.9
C=CCc1ncccc1Oc1ccccc1: 190.1
Cc1ccc(-c2cccc(C(N)=O)c2)cc1: 0.0
c1ccc(O[C@H]2CN2c2ccccc2)cc1: 242.4
O=C(Cc1ccccc1)Nc1ccccc1: 36.0
Cc1ccc(C(=O)Cc2ccncc2)cc1: 90.9
Cc1ccc(/N=C/C=C/c2ccco2)cc1: 218.8
Cc1ccc(-c2ccccc2)cc1C(N)=O: 4.3

**C14H21NO (±1.1 kJ/mol)**

CCc1cccc([C@H](C)[C@@H]2C[C@@H](NO)C2)c1: 1.9
CCc1cccc([C@H](C)[C@@H]2C[C@H](NO)C2)c1: 0.0

**C12H23N3O2S (±1.2 kJ/mol)**

NC(=O)[C@H]1CC[C@H](CCO)N[C@@H]2CNCS[C@H]2C1: 13.6
NC(=O)[C@H]1CC[C@H](CCO)N[C@H]2CNCS[C@H]2C1: 7.3
NC(=O)[C@H]1CC[C@@H](CCO)N[C@H]2CNCS[C@H]2C1: 3.9
NC(=O)[C@H]1CC[C@H](CCO)N[C@H]2CNCS[C@@H]2C1: 0.0

**C14H23N3O (±1.2 kJ/mol)**

CN(C)[C@H]1C[C@@](NO)(N(C)C)Cc2ccccc21: 0.0
CN(C)[C@H]1C[C@](NO)(N(C)C)Cc2ccccc21: 11.2